Computed conformers (isolated molecules, atoms numbered as in the SMILES, hydrogens last, ±0.1 kcal/mol):

**O=C(N[C@@H]1CCCCN1)N[C@@H]1CNCc2onnc21**

conformer  shape                                                                                                                             relative energy (kcal/mol)
1          O1-C2-N3-C4 -147°; C2-N3-C4-C5 53°; O1-C2-N10-C11 11°; C2-N10-C11-C12 -91°; N3 on C4 equatorial; hydrogen bond N10-H···N9 2.02 Å  0.00
2          O1-C2-N3-C4 -164°; C2-N3-C4-C5 61°; O1-C2-N10-C11 -15°; C2-N10-C11-C12 71°; N3 on C4 equatorial; hydrogen bond N10-H···N9 2.03 Å  1.98
3          O1-C2-N3-C4 -12°; C2-N3-C4-C5 -78°; O1-C2-N10-C11 15°; C2-N10-C11-C12 -81°; N3 on C4 equatorial                                   2.34
4          O1-C2-N3-C4 5°; C2-N3-C4-C5 -85°; O1-C2-N10-C11 15°; C2-N10-C11-C12 -83°                                                          6.82

**O=C(N[C@@H]1CCCCN1)Oc1cnccn1**

conformer  shape                                                                                             relative energy (kcal/mol)
1          O1-C2-N3-C4 13°; C2-N3-C4-C5 -70°; O1-C2-O10-C11 1°; C2-O10-C11-C12 54°; N3 on C4 equatorial      0.00
2          O1-C2-N3-C4 -166°; C2-N3-C4-C5 -78°; O1-C2-O10-C11 -1°; C2-O10-C11-C12 -53°; N3 on C4 equatorial  1.79
3          O1-C2-N3-C4 -171°; C2-N3-C4-C5 -75°; O1-C2-O10-C11 -4°; C2-O10-C11-C12 50°; N3 on C4 equatorial   1.82
4          O1-C2-N3-C4 3°; C2-N3-C4-C5 -81°; O1-C2-O10-C11 3°; C2-O10-C11-C12 52°                            3.31

**O=C(N[C@@H]1CCCCNCC1)[C@@H]1CCCC[C@@H]1Cl**

conformer  shape                                                                                             relative energy (kcal/mol)
1          O1-C2-N3-C4 -10°; C2-N3-C4-C5 -74°; O1-C2-C12-C13 -171°; C2 on C12 equatorial; Cl18 on C17 axial  0.00
2          O1-C2-N3-C4 6°; C2-N3-C4-C5 -166°; O1-C2-C12-C13 56°; C2 on C12 axial; Cl18 on C17 equatorial     0.09
3          O1-C2-N3-C4 4°; C2-N3-C4-C5 -84°; O1-C2-C12-C13 52°; C2 on C12 axial; Cl18 on C17 equatorial      1.51
4          O1-C2-N3-C4 8°; C2-N3-C4-C5 68°; O1-C2-C12-C13 -7°; C2 on C12 axial; Cl18 on C17 equatorial       2.87
5          O1-C2-N3-C4 8°; C2-N3-C4-C5 -154°; O1-C2-C12-C13 7°; C2 on C12 equatorial; Cl18 on C17 axial      2.93

**O=C(N[C@@H]1CCCCNCC1)[C@H]1CCCC[C@@H]1Cl**

conformer  shape                                                                                                  relative energy (kcal/mol)
1          O1-C2-N3-C4 -6°; C2-N3-C4-C5 -73°; O1-C2-C12-C13 -58°; C2 on C12 equatorial; Cl18 on C17 equatorial    0.00
2          O1-C2-N3-C4 -7°; C2-N3-C4-C5 62°; O1-C2-C12-C13 -58°; C2 on C12 equatorial; Cl18 on C17 equatorial     1.15
3          O1-C2-N3-C4 -10°; C2-N3-C4-C5 -102°; O1-C2-C12-C13 -57°; C2 on C12 equatorial; Cl18 on C17 equatorial  1.22
4          O1-C2-N3-C4 -5°; C2-N3-C4-C5 -74°; O1-C2-C12-C13 -32°; C2 on C12 axial; Cl18 on C17 axial              3.09
5          O1-C2-N3-C4 0°; C2-N3-C4-C5 59°; O1-C2-C12-C13 -124°; C2 on C12 axial; Cl18 on C17 axial               3.32

**O=C(N[C@@H]1CCCCNCC1)[C@H]1CCCC[C@H]1Cl**

conformer  shape                                                                                           relative energy (kcal/mol)
1          O1-C2-N3-C4 6°; C2-N3-C4-C5 -80°; O1-C2-C12-C13 171°; C2 on C12 equatorial; Cl18 on C17 axial   0.00
2          O1-C2-N3-C4 9°; C2-N3-C4-C5 -158°; O1-C2-C12-C13 171°; C2 on C12 equatorial; Cl18 on C17 axial  0.02
3          O1-C2-N3-C4 1°; C2-N3-C4-C5 -156°; O1-C2-C12-C13 -5°; C2 on C12 equatorial; Cl18 on C17 axial   0.82
4          O1-C2-N3-C4 8°; C2-N3-C4-C5 -152°; O1-C2-C12-C13 173°; C2 on C12 equatorial; Cl18 on C17 axial  1.78
5          O1-C2-N3-C4 9°; C2-N3-C4-C5 -162°; O1-C2-C12-C13 172°; C2 on C12 equatorial; Cl18 on C17 axial  1.97

**O=C(N[C@@H]1CCCCNO1)c1cncnn1**

conformer  shape                                                relative energy (kcal/mol)
1          O1-C2-N3-C4 8°; C2-N3-C4-C5 -140°; O1-C2-C11-C12 2°  0.00
2          O1-C2-N3-C4 1°; C2-N3-C4-C5 -97°; O1-C2-C11-C12 0°   2.65
3          O1-C2-N3-C4 1°; C2-N3-C4-C5 -85°; O1-C2-C11-C12 1°   4.39
4          O1-C2-N3-C4 -8°; C2-N3-C4-C5 59°; O1-C2-C11-C12 -2°  5.53
5          O1-C2-N3-C4 8°; C2-N3-C4-C5 -142°; O1-C2-C11-C12 2°  5.77